Geometry, calculated (gas phase, Å, at the energy minimum)

36
C13H17N3O2S
O 0.942 0.728 2.099
H -1.065 -2.470 0.900
H -2.174 1.092 -1.282
H -1.775 -2.566 -0.721
H -0.095 1.267 -1.899
N 4.290 1.004 -0.873
C -3.098 -2.083 0.812
C 2.998 0.969 -0.561
H 0.389 1.584 -0.241
H -2.456 0.124 1.670
N -4.147 -2.091 1.298
S -0.246 0.001 2.452
H 0.488 -2.554 -0.549
H -2.312 -0.506 -2.025
C 2.350 0.977 -2.825
C 0.525 0.898 -1.079
H 1.627 0.971 -3.630
O -0.169 -1.410 2.700
N 4.657 1.022 -2.157
H -1.413 1.371 0.975
H -1.108 1.824 3.676
C 1.962 0.952 -1.503
H 1.794 -1.487 -1.267
C -1.363 -0.541 -0.079
C -0.946 0.769 3.879
H 2.774 0.949 0.498
H 4.087 1.034 -4.112
H -1.869 0.261 4.143
H -0.205 0.647 4.666
C 3.717 1.012 -3.096
C -2.370 0.040 -1.083
C 0.045 -0.483 -0.668
C -1.486 0.308 1.204
H -3.386 -0.044 -0.696
C 0.805 -1.565 -0.840
C -1.767 -2.003 0.213
SMILES: C=C(Cc1ccnnc1)[C@@](C)(CC#N)CS(C)(=O)=O